**Conformers, calculated (gas phase, atoms numbered as in the SMILES, hydrogens last, ±0.1 kcal/mol)**

NC(=O)[C@@H]1O[C@@H]1c1ccc(C(F)(F)F)cc1:

| conformer | shape | relative energy (kcal/mol) |
| --- | --- | --- |
| 1 | H17-N1-C2-O3 -177°; N1-C2-C4-O5 -3°; O5-C6-C7-C8 46°; C9-C10-C11-F12 33° | 0.00 |
| 2 | H17-N1-C2-O3 8°; N1-C2-C4-O5 180°; O5-C6-C7-C8 -10°; C9-C10-C11-F12 35° | 3.36 |

NC(=O)[C@@H]1O[C@H]1c1ccc(C(F)(F)F)cc1:

| conformer | shape | relative energy (kcal/mol) |
| --- | --- | --- |
| 1 | H17-N1-C2-O3 168°; N1-C2-C4-O5 9°; O5-C6-C7-C8 19°; C9-C10-C11-F12 28° | 0.00 |
| 2 | H17-N1-C2-O3 168°; N1-C2-C4-O5 9°; O5-C6-C7-C8 18°; C9-C10-C11-F12 -143° | 0.02 |
| 3 | H17-N1-C2-O3 -174°; N1-C2-C4-O5 -146°; O5-C6-C7-C8 -170°; C9-C10-C11-F12 166° | 3.46 |

NC(=O)[C@@H]1O[C@@H]1c1ccc(N)cc1:

| conformer | shape | relative energy (kcal/mol) |
| --- | --- | --- |
| 1 | H14-N1-C2-O3 -173°; N1-C2-C4-O5 -3°; O5-C6-C7-C8 48°; C9-C10-N11-H20 -157° | 0.00 |
| 2 | H14-N1-C2-O3 11°; N1-C2-C4-O5 170°; O5-C6-C7-C8 -15°; C9-C10-N11-H20 25° | 3.82 |
| 3 | H14-N1-C2-O3 11°; N1-C2-C4-O5 174°; O5-C6-C7-C8 -13°; C9-C10-N11-H20 -26° | 3.91 |

NC(=O)[C@@H]1O[C@H]1c1ccc(N)cc1:

| conformer | shape | relative energy (kcal/mol) |
| --- | --- | --- |
| 1 | H14-N1-C2-O3 169°; N1-C2-C4-O5 9°; O5-C6-C7-C8 23°; C9-C10-N11-H20 26° | 0.00 |
| 2 | H14-N1-C2-O3 168°; N1-C2-C4-O5 10°; O5-C6-C7-C8 -157°; C9-C10-N11-H20 26° | 0.03 |
| 3 | H14-N1-C2-O3 170°; N1-C2-C4-O5 8°; O5-C6-C7-C8 118°; C9-C10-N11-H20 157° | 1.98 |

NC(=O)[C@@H]1O[C@@H]1c1ccc([N+](=O)[O-])cc1:

| conformer | shape | relative energy (kcal/mol) |
| --- | --- | --- |
| 1 | H16-N1-C2-O3 -4°; N1-C2-C4-O5 -4°; O5-C6-C7-C8 35°; C9-C10-N11-O12 -1° | 0.00 |
| 2 | H16-N1-C2-O3 7°; N1-C2-C4-O5 -175°; O5-C6-C7-C8 -7°; C9-C10-N11-O12 0° | 3.10 |

NC(=O)[C@@H]1O[C@@H]1c1cccs1:

| conformer | shape | relative energy (kcal/mol) |
| --- | --- | --- |
| 1 | H12-N1-C2-O3 -8°; N1-C2-C4-O5 -6°; O5-C6-C7-C8 -118° | 0.00 |
| 2 | H12-N1-C2-O3 -174°; N1-C2-C4-O5 -1°; O5-C6-C7-C8 29° | 0.75 |
| 3 | H12-N1-C2-O3 164°; N1-C2-C4-O5 176°; O5-C6-C7-C8 -13° | 4.18 |
| 4 | H12-N1-C2-O3 10°; N1-C2-C4-O5 138°; O5-C6-C7-C8 172° | 5.18 |